# Heats of reaction, computed (gas phase, 298.15 K, ±0.6 kcal/mol)

reaction	type	heat of reaction (kcal/mol)
Nc1coc(C=O)n1 + O (water) -> Nc1coc(C(O)O)n1	hydration of the carbonyl group	-6.1
Nc1coc(C=O)n1 + OO (hydrogen peroxide) -> Nc1coc(C(=O)O)n1 + O (water)	oxidation of the C(=O)-H group with hydrogen peroxide	-85.2
Nc1coc(C=O)n1 + CN (methylamine) -> CN=Cc1nc(N)co1 + O (water)	imine formation with methylamine	-4.5
Nc1coc(C=O)n1 + ClCl (chlorine) -> Nc1nc(C=O)oc1Cl + Cl (hydrogen chloride)	chlorination of the aromatic ring	-25.9
Nc1coc(C=O)n1 + NO (hydroxylamine) -> Nc1coc(C=NO)n1 + O (water)	oxime formation	-14.8
Nc1coc(C=O)n1 + C (methane) -> C=O (formaldehyde) + Cc1nc(N)co1	exchange of groups with methane	6.0
Nc1coc(C=O)n1 + CO (methanol) -> COC(O)c1nc(N)co1	addition of methanol to the carbonyl group	-11.2
Nc1coc(C=O)n1 + O[N+](=O)[O-] (nitric acid) -> Nc1nc(C=O)oc1[N+](=O)[O-] + O (water)	nitration of the aromatic ring with nitric acid	-27.4
Nc1coc(Cc2ccccc2)n1 + O[N+](=O)[O-] (nitric acid) -> Nc1coc(Cc2ccc([N+](=O)[O-])cc2)n1 + O (water)	nitration of the aromatic ring with nitric acid	-30.7
Nc1coc(Cc2ccccc2)n1 + ClCl (chlorine) -> Nc1nc(Cc2ccccc2)oc1Cl + Cl (hydrogen chloride)	chlorination of the aromatic ring	-26.2
Nc1coc(Cc2ccccc2)n1 + ClCl (chlorine) -> Nc1coc(C(Cl)c2ccccc2)n1 + Cl (hydrogen chloride)	chlorination of a saturated carbon	-25.9
Nc1coc(Cc2ccccc2)n1 + ClCl (chlorine) -> Nc1coc(Cc2ccccc2Cl)n1 + Cl (hydrogen chloride)	chlorination of the aromatic ring	-29.0
Nc1coc(Cc2ccccc2)n1 + C (methane) -> Cc1ccccc1 (toluene) + Cc1nc(N)co1	exchange of groups with methane	1.6
Nc1coc(Cc2ccccc2)n1 + O[N+](=O)[O-] (nitric acid) -> Nc1nc(Cc2ccccc2)oc1[N+](=O)[O-] + O (water)	nitration of the aromatic ring with nitric acid	-31.4
Nc1coc(F)n1 + O[N+](=O)[O-] (nitric acid) -> Nc1nc(F)oc1[N+](=O)[O-] + O (water)	nitration of the aromatic ring with nitric acid	-29.5
Nc1coc(F)n1 + ClCl (chlorine) -> Nc1nc(F)oc1Cl + Cl (hydrogen chloride)	chlorination of the aromatic ring	-25.1
Nc1coc(N)n1 + ClCl (chlorine) -> Nc1nc(N)c(Cl)o1 + Cl (hydrogen chloride)	chlorination of the aromatic ring	-25.9
Nc1coc(N)n1 + O[N+](=O)[O-] (nitric acid) -> Nc1nc(N)c([N+](=O)[O-])o1 + O (water)	nitration of the aromatic ring with nitric acid	-33.8